Length of the C=S bond by substituent, calculated (gas phase)

| substituent | molecule | length of the C=S bond (Å) |
| --- | --- | --- |
| fluoro | CC(=S)CF | 1.619 |
| hydroxy | CC(=S)CO | 1.621 |
| H | CC(C)=S | 1.622 |
| 2-oxopropyl | CC(=O)CCC(C)=S | 1.623 |
| hydroxymethyl | CC(=S)CCO | 1.628 |
| trimethylsilyl | CC(=S)C[Si](C)(C)C | 1.631 |